Reaction enthalpies from bond strengths (computed, gas phase, 298.15 K, bond dissociation enthalpies in kcal/mol, machine-learned potential, ±0.6 kcal/mol)

COC(C)(C)CC(F)(F)F + OO -> OC(F)(F)F + COC(C)(C)CO
Broken: C-C in COC(C)(C)CC(F)(F)F 98.9, O-O in OO 50.1
Formed: C-O in OC(F)(F)F 114.6, C-O in COC(C)(C)CO 96.3
ΔH = 149.0 - 210.9 = -61.9 kcal/mol

CS(=O)(=O)c1cccc(CN)n1 + Br -> NBr + Cc1cccc(S(C)(=O)=O)n1
Broken: N-C in CS(=O)(=O)c1cccc(CN)n1 75.2, Br-H in Br 87.2
Formed: N-Br in NBr 52.1, C-H in Cc1cccc(S(C)(=O)=O)n1 91.4
ΔH = 162.4 - 143.5 = 18.9 kcal/mol